Proton affinities, calculated (gas phase, 298.15 K, machine-learned potential, ±0.02 eV)

NCC=CC(=O)CBr:

ion formed	atom	proton affinity (eV)
[NH3+]CC=CC(=O)CBr	N	9.701
NCC=CC(=[OH+])CBr	O	8.945

COC(=O)c1cc(N(C)C)ccc1S:

ion formed	atom	proton affinity (eV)
COC(=O)c1cc([NH+](C)C)ccc1S	N	9.718
COC(=[OH+])c1cc(N(C)C)ccc1S	O	9.398

CCCCC(C)N:

ion formed	atom	proton affinity (eV)
CCCCC(C)[NH3+]	N	9.692

CC(C)(C)c1cc(C=O)ccn1:

ion formed	atom	proton affinity (eV)
CC(C)(C)c1cc(C=O)cc[nH+]1	N	9.701
CC(C)(C)c1cc(C=[OH+])ccn1	O	8.346

COC(=O)c1nc(Cl)c[nH]1:

ion formed	atom	proton affinity (eV)
COC(=O)c1[nH]cc(Cl)[nH+]1	N	9.457
COC(=[OH+])c1nc(Cl)c[nH]1	O	8.792
C[OH+]C(=O)c1nc(Cl)c[nH]1	O	8.017

CSC(=S)Cc1ccc(C)cc1:

ion formed	atom	proton affinity (eV)
CSC(=[SH+])Cc1ccc(C)cc1	S	9.246
C[SH+]C(=S)Cc1ccc(C)cc1	S	8.372

CP(C)C1C=COC1:

ion formed	atom	proton affinity (eV)
C[PH+](C)C1C=COC1	P	9.925
CP(C)C1C=C[OH+]C1	O	8.295